**Calculated conformers (gas phase, atoms numbered as in the SMILES, hydrogens last, ±0.1 kcal/mol)**

ClC/C=C/c1cccc(Cl)c1:

conformer,shape,relative energy (kcal/mol)
1,Cl1-C2-C3-C4 -118°; C3-C4-C5-C6 11°,0.00
2,Cl1-C2-C3-C4 0°; C3-C4-C5-C6 15°,0.75

FC(F)(F)c1cccc(/C=C\CBr)c1:

conformer,shape,relative energy (kcal/mol)
1,F1-C2-C5-C6 -33°; C8-C9-C10-C11 -41°; C10-C11-C12-Br13 105°,0.00
2,F1-C2-C5-C6 -161°; C8-C9-C10-C11 40°; C10-C11-C12-Br13 -104°,0.02
3,F1-C2-C5-C6 -132°; C8-C9-C10-C11 -141°; C10-C11-C12-Br13 -105°,0.11

FC(F)(F)c1cccc(/C=C/CC2CC2)c1:

conformer,shape,relative energy (kcal/mol)
1,F1-C2-C5-C6 -31°; C8-C9-C10-C11 171°; C10-C11-C12-C13 -121°; C11-C12-C13-C14 -152°,0.00
2,F1-C2-C5-C6 -33°; C8-C9-C10-C11 -14°; C10-C11-C12-C13 -121°; C11-C12-C13-C14 -153°,0.08
3,F1-C2-C5-C6 156°; C8-C9-C10-C11 9°; C10-C11-C12-C13 -119°; C11-C12-C13-C14 -82°,0.08
4,F1-C2-C5-C6 7°; C8-C9-C10-C11 -165°; C10-C11-C12-C13 3°; C11-C12-C13-C14 -83°,0.18
5,F1-C2-C5-C6 31°; C8-C9-C10-C11 14°; C10-C11-C12-C13 119°; C11-C12-C13-C14 -151°,0.42

FC(F)(F)c1cccc(/C=C/CS)c1:

conformer,shape,relative energy (kcal/mol)
1,F1-C2-C5-C6 152°; C8-C9-C10-C11 15°; C10-C11-C12-S13 117°; C11-C12-S13-H22 -58°,0.00
2,F1-C2-C5-C6 -87°; C8-C9-C10-C11 5°; C10-C11-C12-S13 -118°; C11-C12-S13-H22 57°,0.04
3,F1-C2-C5-C6 141°; C8-C9-C10-C11 166°; C10-C11-C12-S13 -117°; C11-C12-S13-H22 58°,0.06
4,F1-C2-C5-C6 -142°; C8-C9-C10-C11 -172°; C10-C11-C12-S13 -118°; C11-C12-S13-H22 55°,0.10
5,F1-C2-C5-C6 -26°; C8-C9-C10-C11 15°; C10-C11-C12-S13 -111°; C11-C12-S13-H22 -65°,1.29

FC(F)(F)c1cccc(/C=C\CS)c1:

conformer,shape,relative energy (kcal/mol)
1,F1-C2-C5-C6 -151°; C8-C9-C10-C11 39°; C10-C11-C12-S13 -110°; C11-C12-S13-H22 48°,0.00
2,F1-C2-C5-C6 159°; C8-C9-C10-C11 -141°; C10-C11-C12-S13 -113°; C11-C12-S13-H22 53°,0.02
3,F1-C2-C5-C6 -31°; C8-C9-C10-C11 -42°; C10-C11-C12-S13 103°; C11-C12-S13-H22 53°,0.22
4,F1-C2-C5-C6 -23°; C8-C9-C10-C11 42°; C10-C11-C12-S13 -102°; C11-C12-S13-H22 -52°,0.25
5,F1-C2-C5-C6 -23°; C8-C9-C10-C11 -45°; C10-C11-C12-S13 -126°; C11-C12-S13-H22 61°,0.34

Fc1cccc(/C=C/CC(F)(F)F)c1:

conformer,shape,relative energy (kcal/mol)
1,C5-C6-C7-C8 -172°; C7-C8-C9-C10 -120°; C8-C9-C10-F11 -59°,0.00
2,C5-C6-C7-C8 12°; C7-C8-C9-C10 119°; C8-C9-C10-F11 58°,0.10
3,C5-C6-C7-C8 -168°; C7-C8-C9-C10 0°; C8-C9-C10-F11 180°,1.64